Vibrations, calculated (isolated molecules, harmonic)

CN[C@H]1[C@H]2NC[C@H](C(C)(C)C)C[C@@H]2C[C@@H]2CCOC[C@]21C(N)=O, C18H33N3O2:

Vibrational wavenumbers, cm⁻¹: 22, 37, 45, 86, 93, 109, 130, 147, 164, 186, 194, 211, 214, 241, 246, 260, 270, 274, 300, 314, 322, 326, 336, 352, 361, 374, 385, 394, 410, 422, 441, 458, 469, 482, 517, 526, 535, 564, 590, 608, 670, 685, 707, 740, 788, 795, 798, 816, 854, 882, 887, 904, 924, 931, 943, 947, 950, 957, 968, 995, 1012, 1022, 1028, 1045, 1050, 1072, 1081, 1089, 1114, 1118, 1125, 1131, 1140, 1146, 1151, 1158, 1166, 1170, 1180, 1200, 1208, 1215, 1227, 1236, 1241, 1260, 1272, 1283, 1296, 1305, 1321, 1323, 1329, 1335, 1347, 1350, 1357, 1366, 1371, 1382, 1387, 1389, 1400, 1403, 1404, 1406, 1421, 1425, 1430, 1437, 1462, 1486, 1487, 1488, 1492, 1493, 1497, 1499, 1501, 1505, 1508, 1512, 1514, 1519, 1520, 1528, 1546, 1619, 1733, 2954, 2969, 2972, 2991, 2996, 2998, 3000, 3011, 3019, 3024, 3027, 3033, 3036, 3040, 3040, 3057, 3075, 3075, 3090, 3094, 3095, 3099, 3102, 3103, 3108, 3112, 3115, 3116, 3119, 3486, 3501, 3525, 3682
Zero-point energy: 319.4 kcal/mol
Entropy at 298.15 K (vibrations below 60 cm^-1 counted as 60): 638.7 J/(mol K)
Rotational constants (GHz): 0.523, 0.146, 0.138

CN[C@H]1[C@H]2NC[C@@H](C(C)(C)C)C[C@@H]2C[C@H]2CCOC[C@]21C(N)=O, C18H33N3O2:

Vibrational wavenumbers, cm⁻¹: 32, 48, 54, 71, 86, 108, 132, 145, 159, 180, 187, 198, 222, 228, 235, 262, 272, 278, 284, 291, 313, 321, 349, 358, 360, 378, 386, 397, 407, 428, 436, 448, 456, 479, 497, 516, 541, 560, 614, 622, 668, 689, 720, 724, 774, 789, 804, 827, 858, 871, 888, 895, 908, 924, 941, 948, 950, 958, 968, 978, 1003, 1014, 1023, 1033, 1043, 1066, 1080, 1090, 1094, 1104, 1122, 1124, 1139, 1142, 1145, 1152, 1164, 1166, 1178, 1187, 1200, 1224, 1233, 1252, 1260, 1268, 1274, 1285, 1296, 1304, 1321, 1324, 1336, 1337, 1339, 1354, 1362, 1376, 1380, 1384, 1390, 1401, 1402, 1404, 1407, 1410, 1417, 1421, 1430, 1431, 1463, 1480, 1485, 1487, 1490, 1492, 1494, 1498, 1500, 1510, 1511, 1515, 1516, 1518, 1523, 1526, 1549, 1625, 1734, 2976, 2977, 2995, 3003, 3019, 3021, 3024, 3026, 3027, 3030, 3032, 3034, 3041, 3044, 3051, 3071, 3080, 3084, 3085, 3095, 3098, 3100, 3103, 3108, 3110, 3112, 3115, 3116, 3128, 3484, 3525, 3540, 3699
Zero-point energy: 319.6 kcal/mol
Entropy at 298.15 K (vibrations below 60 cm^-1 counted as 60): 643.9 J/(mol K)
Rotational constants (GHz): 0.489, 0.153, 0.144

C[C@H](c1cccc(C(C)(C)C)c1)[C@H]1CCCC[C@@H]2NCS[C@@H]12, C20H31NS:

Vibrational wavenumbers, cm⁻¹: 20, 31, 38, 75, 82, 106, 134, 144, 149, 157, 227, 228, 236, 251, 257, 265, 267, 278, 296, 314, 326, 340, 347, 352, 385, 392, 409, 424, 462, 477, 495, 502, 505, 537, 562, 619, 634, 692, 700, 709, 730, 742, 778, 798, 810, 832, 840, 856, 894, 903, 923, 926, 935, 942, 947, 955, 963, 964, 995, 1005, 1010, 1018, 1039, 1047, 1053, 1054, 1075, 1088, 1102, 1107, 1121, 1140, 1149, 1154, 1158, 1177, 1193, 1199, 1223, 1237, 1245, 1246, 1250, 1273, 1282, 1288, 1308, 1312, 1316, 1325, 1348, 1352, 1356, 1370, 1378, 1385, 1390, 1394, 1399, 1401, 1406, 1408, 1417, 1429, 1467, 1486, 1487, 1489, 1490, 1492, 1494, 1498, 1503, 1504, 1506, 1508, 1510, 1514, 1525, 1530, 1629, 1650, 3008, 3014, 3022, 3023, 3026, 3029, 3030, 3030, 3035, 3037, 3038, 3063, 3064, 3070, 3082, 3084, 3100, 3102, 3103, 3104, 3108, 3110, 3113, 3116, 3116, 3140, 3173, 3187, 3194, 3199, 3488
Zero-point energy: 298.9 kcal/mol
Entropy at 298.15 K (vibrations below 60 cm^-1 counted as 60): 626.2 J/(mol K)
Rotational constants (GHz): 0.354, 0.208, 0.184